Geometry and vibrations of CO[C@](O)(CCC(=O)O)OC(F)(F)F, C6H9F3O5, computed (gas phase, Å, at the energy minimum)

Vibrational wavenumbers, cm⁻¹: 33, 44, 52, 84, 93, 139, 163, 183, 218, 236, 288, 298, 344, 399, 418, 470, 497, 514, 541, 552, 617, 631, 638, 668, 699, 724, 794, 828, 899, 946, 956, 1010, 1064, 1093, 1155, 1184, 1188, 1190, 1215, 1229, 1246, 1263, 1310, 1329, 1337, 1411, 1440, 1459, 1468, 1481, 1498, 1503, 1524, 1791, 3060, 3071, 3091, 3117, 3143, 3148, 3169, 3671, 3763
Zero-point energy: 440.2 kJ/mol
Entropy at 298.15 K (vibrations below 60 cm^-1 counted as 60): 497.4 J/(mol K)
Rotational constants (GHz): 1.034, 0.455, 0.377

23
CO[C@](O)(CCC(=O)O)OC(F)(F)F
C 1.2848 -1.4875 2.0874
O 0.4369 -1.4284 0.9398
C 0.5813 -0.3078 0.1660
O 0.5647 0.8238 0.9393
C -0.4877 -0.3596 -0.9144
C -1.8987 -0.2536 -0.3513
C -2.3330 1.1624 -0.1047
O -1.6127 2.1346 -0.1188
O -3.6462 1.2536 0.1375
O 1.9172 -0.4586 -0.4195
C 2.3274 0.3321 -1.4121
F 1.9049 1.5964 -1.3139
F 3.6524 0.3394 -1.4268
F 1.9203 -0.1078 -2.6148
H 1.0828 -0.6559 2.7575
H 2.3312 -1.4796 1.7906
H 1.0471 -2.4266 2.5745
H 0.0510 1.5111 0.4900
H -0.3657 -1.3108 -1.4258
H -0.3162 0.4358 -1.6368
H -2.6205 -0.6990 -1.0345
H -1.9859 -0.8006 0.5885
H -3.8353 2.1865 0.3023